Heats of reaction (calculated, isolated molecules, 298.15 K, from a machine-learned potential, ±3 kJ/mol)

reaction: reaction enthalpy (kJ/mol)
- C=Cc1ncccc1C=O + C#N -> C=Cc1ncccc1C(O)C#N: -44.1
- C=Cc1ncccc1C=O + Cl -> O=Cc1cccnc1CCCl: -59.2
- C=Cc1ncccc1C=O + OO -> C=Cc1ncccc1C(=O)O + O: -361.3
- C=Cc1ncccc1C=O + CN -> C=Cc1ncccc1C=NC + O: -24.8
- C=Cc1ncccc1C=O + O -> CC(O)c1ncccc1C=O: -50.4
- C=Cc1ncccc1C=O + ClCl -> C=Cc1nc(Cl)ccc1C=O + Cl: -129.8
- C=Cc1ncccc1C=O + Cl -> CC(Cl)c1ncccc1C=O: -58.6
- C=Cc1ncccc1C=O + [H][H] -> CCc1ncccc1C=O: -123.4
- C=Cc1ncccc1CN + C -> C=C + Cc1ncccc1CN: 25.5
- C=Cc1ncccc1CN + ClCl -> C=Cc1nc(Cl)ccc1CN + Cl: -130.3
- C=Cc1ncccc1CN + BrBr -> NCc1cccnc1C(Br)CBr: -119.7
- C=Cc1ncccc1CN + [H][H] -> CCc1ncccc1CN: -120.0
- C=Cc1ncccc1CN + C -> C=Cc1ncccc1C + CN: 15.0
- C=Cc1ncccc1CN + ClCl -> C=Cc1ncc(Cl)cc1CN + Cl: -120.1
- C=Cc1ncccc1CN + O[N+](=O)[O-] -> C=Cc1nc([N+](=O)[O-])ccc1CN + O: -124.5
- C=Cc1ncccc1CN + Br -> CC(Br)c1ncccc1CN: -74.7
- C=Cc1ncccc1CO -> C=Cc1ncccc1C=O + [H][H]: 67.2
- C=Cc1ncccc1CO + C -> C=Cc1ncccc1C + CO: 17.5
- C=Cc1ncccc1CO + [H][H] -> CCc1ncccc1CO: -120.1
- C=Cc1ncccc1CO + O[N+](=O)[O-] -> C=Cc1ncc([N+](=O)[O-])cc1CO + O: -120.3
- C=Cc1ncccc1CO + O[N+](=O)[O-] -> C=Cc1nccc([N+](=O)[O-])c1CO + O: -112.2
- C=Cc1ncccc1CO + ClCl -> C=Cc1ncccc1C(O)Cl + Cl: -135.5
- C=Cc1ncccc1CO + O -> OCCc1ncccc1CO: -44.4
- C=Cc1ncccc1CO + ClCl -> C=Cc1nc(Cl)ccc1CO + Cl: -129.9
- C=Cc1ncccc1Cl + Br -> CC(Br)c1ncccc1Cl: -68.0
- C=Cc1ncccc1Cl + [H][H] -> CCc1ncccc1Cl: -122.2
- C=Cc1ncccc1Cl + C=CC=C -> Clc1cccnc1C1CC=CCC1: -160.1
- C=Cc1ncccc1Cl + O -> OCCc1ncccc1Cl: -41.4
- C=Cc1ncccc1Cl + ClCl -> C=Cc1nc(Cl)ccc1Cl + Cl: -127.4
- C=Cc1ncccc1Cl + O[N+](=O)[O-] -> C=Cc1nc([N+](=O)[O-])ccc1Cl + O: -118.8
- C=Cc1ncccc1Cl + O -> CC(O)c1ncccc1Cl: -49.8
- C=Cc1ncccc1Cl + C -> C=C + Cc1ncccc1Cl: 23.5
- C=Cc1ncccc1OC + Cl -> COc1cccnc1CCCl: -57.7
- C=Cc1ncccc1OC + C=CC=C -> COc1cccnc1C1CC=CCC1: -158.6
- C=Cc1ncccc1OC + O -> COc1cccnc1CCO: -42.5
- C=Cc1ncccc1OC + O -> COc1cccnc1C(C)O: -51.6
- C=Cc1ncccc1OC + C -> C=C + COc1cccnc1C: 24.7
- C=Cc1ncccc1OC + Br -> COc1cccnc1C(C)Br: -70.8
- C=Cc1ncccc1OC + Br -> COc1cccnc1CCBr: -66.3
- C=Cc1ncccc1OC + O[N+](=O)[O-] -> C=Cc1nccc([N+](=O)[O-])c1OC + O: -94.0
- C=Cc1ncccc1S + O[N+](=O)[O-] -> C=Cc1nc([N+](=O)[O-])ccc1S + O: -121.1
- C=Cc1ncccc1S + O -> CC(O)c1ncccc1S: -52.7
- C=Cc1ncccc1S + Cl -> CC(Cl)c1ncccc1S: -66.0
- C=Cc1ncccc1S + BrBr -> Sc1cccnc1C(Br)CBr: -119.7
- C=Cc1ncccc1S + C=CC=C -> Sc1cccnc1C1CC=CCC1: -162.6
- C=Cc1ncccc1S + Br -> CC(Br)c1ncccc1S: -77.0
- C=Cc1ncccc1S + ClCl -> C=Cc1nc(Cl)ccc1S + Cl: -128.9
- C=Cc1ncccc1S + C -> C=C + Cc1ncccc1S: 23.0
- C=Cc1ncccc1SC + Cl -> CSc1cccnc1C(C)Cl: -60.3
- C=Cc1ncccc1SC + Br -> CSc1cccnc1C(C)Br: -71.3
- C=Cc1ncccc1SC + Br -> CSc1cccnc1CCBr: -67.5
- C=Cc1ncccc1SC + Cl -> CSc1cccnc1CCCl: -58.1
- C=Cc1ncccc1SC + O -> CSc1cccnc1C(C)O: -49.1
- C=Cc1ncccc1SC + ClCl -> C=Cc1nc(Cl)ccc1SC + Cl: -129.6
- C=Cc1ncccc1SC + BrBr -> CSc1cccnc1C(Br)CBr: -116.3
- C=Cc1ncccc1SC + O -> CSc1cccnc1CCO: -39.8
- CC(=O)Nc1cccnc1-c1ccccc1 + C -> CC + O=CNc1cccnc1-c1ccccc1: 37.6
- CC(=O)Nc1cccnc1-c1ccccc1 + O[N+](=O)[O-] -> CC(=O)Nc1cccnc1-c1ccccc1[N+](=O)[O-] + O: -111.5
- CC(=O)Nc1cccnc1-c1ccccc1 + ClCl -> O=C(CCl)Nc1cccnc1-c1ccccc1 + Cl: -112.1
- CC(=O)Nc1cccnc1-c1ccccc1 + ClCl -> CC(=O)Nc1cc(Cl)cnc1-c1ccccc1 + Cl: -119.1
- CC(=O)Nc1cccnc1-c1ccccc1 + O[N+](=O)[O-] -> CC(=O)Nc1ccc([N+](=O)[O-])nc1-c1ccccc1 + O: -123.8
- CC(=O)Nc1cccnc1-c1ccccc1 + O -> CC(=O)O + Nc1cccnc1-c1ccccc1: 6.1
- CC(=O)Nc1cccnc1-c1ccccc1 + ClCl -> CC(=O)Nc1cccnc1-c1cccc(Cl)c1 + Cl: -121.6